**Acidities (calculated, gas phase, 298.15 K, ±0.5 kcal/mol)**

**CC(S)CN(C)C**

ion formed: atom | deprotonation enthalpy (kcal/mol)
CC([S-])CN(C)C: S | 352.9

**CC(S)CS(C)(=O)=O**

CC([S-])CS(C)(=O)=O: S | 337.2
CC(S)[CH-]S(C)(=O)=O: C | 358.7
[CH2-]S(=O)(=O)CC(C)S: C | 360.0

**CCC(C)CNC(C)=O**

CCC(C)C[N-]C(C)=O: N | 359.0
[CH2-]C(=O)NCC(C)CC: C | 375.5

**CCC(C)COC(C)=O**

[CH2-]C(=O)OCC(C)CC: C | 370.9

**CCC(C)CS(C)(=O)=O**

CCC(C)[CH-]S(C)(=O)=O: C | 366.3
[CH2-]S(=O)(=O)CC(C)CC: C | 366.4

**CCC(C)C[N+](=O)[O-]**

CCC(C)[CH-][N+](=O)[O-]: C | 355.5